**Computed bond lengths and angles (isolated molecules, atoms numbered as in the SMILES, hydrogens last)**

Cc1cc(CO[C@]2(N)CCCN2)ccn1:

| bond | length (Å) |
| --- | --- |
| C1-C2 | 1.499 |
| C2:C3 | 1.395 |
| C3:C4 | 1.390 |
| C4-C5 | 1.508 |
| C5-O6 | 1.415 |
| O6-C7 | 1.438 |
| C7-N8 | 1.443 |
| C7-C9 | 1.524 |
| C9-C10 | 1.528 |
| C10-C11 | 1.541 |
| C11-N12 | 1.468 |
| C4:C13 | 1.391 |
| C13:C14 | 1.388 |
| C14:N15 | 1.335 |
| N15:C2 | 1.338 |
| N12-C7 | 1.434 |
| C1-H16 | 1.089 |
| C1-H17 | 1.088 |
| C1-H18 | 1.089 |
| C3-H19 | 1.083 |
| C5-H20 | 1.091 |
| C5-H21 | 1.092 |
| N8-H22 | 1.010 |
| N8-H23 | 1.011 |
| C9-H24 | 1.087 |
| C9-H25 | 1.090 |
| C10-H26 | 1.087 |
| C10-H27 | 1.088 |
| C11-H28 | 1.091 |
| C11-H29 | 1.090 |
| N12-H30 | 1.009 |
| C13-H31 | 1.081 |
| C14-H32 | 1.083 |

| angle | value (degrees) |
| --- | --- |
| C1-C2-C3 | 121.5 |
| C1-C2-N15 | 116.3 |
| C3-C2-N15 | 122.2 |
| C2-C3-C4 | 120.0 |
| C3-C4-C5 | 121.1 |
| C3-C4-C13 | 117.6 |
| C5-C4-C13 | 121.3 |
| C4-C5-O6 | 112.9 |
| C5-O6-C7 | 114.7 |
| O6-C7-N8 | 107.1 |
| O6-C7-C9 | 104.3 |
| O6-C7-N12 | 116.1 |
| N8-C7-C9 | 119.1 |
| N8-C7-N12 | 108.6 |

C#C[C@H]1N[C@H]1c1ccc(F)cc1:

| bond | length (Å) |
| --- | --- |
| C1#C2 | 1.205 |
| C2-C3 | 1.439 |
| C3-N4 | 1.472 |
| N4-C5 | 1.462 |
| C5-C6 | 1.484 |
| C6:C7 | 1.393 |
| C7:C8 | 1.389 |
| C8:C9 | 1.383 |
| C9-F10 | 1.344 |
| C9:C11 | 1.382 |
| C11:C12 | 1.390 |
| C5-C3 | 1.499 |
| C12:C6 | 1.394 |
| C1-H13 | 1.061 |
| C3-H14 | 1.082 |
| N4-H15 | 1.012 |
| C5-H16 | 1.084 |
| C7-H17 | 1.080 |
| C8-H18 | 1.080 |
| C11-H19 | 1.080 |
| C12-H20 | 1.082 |

| angle | value (degrees) |
| --- | --- |
| C1-C2-C3 | 178.6 |
| C2-C3-N4 | 117.0 |
| C2-C3-C5 | 121.3 |
| N4-C3-C5 | 58.9 |
| C3-N4-C5 | 61.5 |
| N4-C5-C6 | 117.7 |
| N4-C5-C3 | 59.6 |
| C6-C5-C3 | 122.2 |
| C5-C6-C7 | 121.4 |
| C5-C6-C12 | 119.3 |
| C7-C6-C12 | 119.2 |
| C6-C7-C8 | 120.5 |
| C7-C8-C9 | 118.7 |
| C8-C9-F10 | 118.9 |

C#C[C@H]1N[C@@H]1c1ccc(F)cc1:

| bond | length (Å) |
| --- | --- |
| C1#C2 | 1.206 |
| C2-C3 | 1.439 |
| C3-N4 | 1.474 |
| N4-C5 | 1.464 |
| C5-C6 | 1.484 |
| C6:C7 | 1.394 |
| C7:C8 | 1.390 |
| C8:C9 | 1.382 |
| C9-F10 | 1.344 |
| C9:C11 | 1.383 |
| C11:C12 | 1.390 |
| C5-C3 | 1.495 |
| C12:C6 | 1.394 |
| C1-H13 | 1.062 |
| C3-H14 | 1.081 |
| N4-H15 | 1.014 |
| C5-H16 | 1.083 |
| C7-H17 | 1.082 |
| C8-H18 | 1.080 |
| C11-H19 | 1.080 |
| C12-H20 | 1.081 |

| angle | value (degrees) |
| --- | --- |
| C1-C2-C3 | 178.7 |
| C2-C3-N4 | 119.2 |
| C2-C3-C5 | 119.5 |
| N4-C3-C5 | 59.1 |
| C3-N4-C5 | 61.2 |
| N4-C5-C6 | 117.3 |
| N4-C5-C3 | 59.7 |
| C6-C5-C3 | 120.8 |
| C5-C6-C7 | 119.7 |
| C5-C6-C12 | 121.0 |
| C7-C6-C12 | 119.3 |
| C6-C7-C8 | 120.9 |
| C7-C8-C9 | 118.3 |
| C8-C9-F10 | 118.8 |

C#C[C@H]1CCC[C@H](SC)C1:

| bond | length (Å) |
| --- | --- |
| C1#C2 | 1.206 |
| C2-C3 | 1.466 |
| C3-C4 | 1.535 |
| C4-C5 | 1.523 |
| C5-C6 | 1.527 |
| C6-C7 | 1.525 |
| C7-S8 | 1.812 |
| S8-C9 | 1.801 |
| C7-C10 | 1.524 |
| C10-C3 | 1.537 |
| C1-H11 | 1.062 |
| C3-H12 | 1.092 |
| C4-H13 | 1.093 |
| C4-H14 | 1.090 |
| C5-H15 | 1.093 |
| C5-H16 | 1.090 |
| C6-H17 | 1.095 |
| C6-H18 | 1.090 |
| C7-H19 | 1.093 |
| C9-H20 | 1.087 |
| C9-H21 | 1.087 |
| C9-H22 | 1.088 |
| C10-H23 | 1.093 |
| C10-H24 | 1.090 |

| angle | value (degrees) |
| --- | --- |
| C1-C2-C3 | 179.1 |
| C2-C3-C4 | 111.3 |
| C2-C3-C10 | 111.0 |
| C4-C3-C10 | 109.9 |
| C3-C4-C5 | 111.5 |
| C4-C5-C6 | 111.4 |
| C5-C6-C7 | 110.8 |
| C6-C7-S8 | 108.4 |
| C6-C7-C10 | 110.6 |
| S8-C7-C10 | 112.3 |
| C7-S8-C9 | 100.0 |
| C7-C10-C3 | 111.5 |

N#CN(CF)C(=O)O:

| bond | length (Å) |
| --- | --- |
| N1#C2 | 1.158 |
| C2-N3 | 1.349 |
| N3-C4 | 1.437 |
| C4-F5 | 1.371 |
| N3-C6 | 1.397 |
| C6=O7 | 1.197 |
| C6-O8 | 1.333 |
| C4-H9 | 1.085 |
| C4-H10 | 1.084 |
| O8-H11 | 0.964 |

| angle | value (degrees) |
| --- | --- |
| N1-C2-N3 | 177.0 |
| C2-N3-C4 | 118.9 |
| C2-N3-C6 | 121.5 |
| C4-N3-C6 | 118.8 |
| N3-C4-F5 | 110.3 |
| N3-C6-O7 | 123.2 |
| N3-C6-O8 | 110.6 |
| O7-C6-O8 | 126.3 |

CC#CC[C@](O)(OC)B(O)O:

| bond | length (Å) |
| --- | --- |
| C1-C2 | 1.460 |
| C2#C3 | 1.207 |
| C3-C4 | 1.462 |
| C4-C5 | 1.534 |
| C5-O6 | 1.418 |
| C5-O7 | 1.410 |
| O7-C8 | 1.415 |
| C5-B9 | 1.605 |
| B9-O10 | 1.355 |
| B9-O11 | 1.356 |
| C1-H12 | 1.088 |
| C1-H13 | 1.088 |
| C1-H14 | 1.088 |
| C4-H15 | 1.091 |
| C4-H16 | 1.089 |
| O6-H17 | 0.966 |
| C8-H18 | 1.090 |
| C8-H19 | 1.094 |
| C8-H20 | 1.086 |
| O10-H21 | 0.963 |
| O11-H22 | 0.960 |

| angle | value (degrees) |
| --- | --- |
| C1-C2-C3 | 177.9 |
| C2-C3-C4 | 176.3 |
| C3-C4-C5 | 111.2 |
| C4-C5-O6 | 110.5 |
| C4-C5-O7 | 105.2 |
| C4-C5-B9 | 111.3 |
| O6-C5-O7 | 110.8 |
| O6-C5-B9 | 105.5 |
| O7-C5-B9 | 113.5 |
| C5-O7-C8 | 113.6 |
| C5-B9-O10 | 120.5 |
| C5-B9-O11 | 118.5 |
| O10-B9-O11 | 121.0 |